Calculated isomers of C19H35NO2S (gas phase, 298.15 K, machine-learned potential, ±0.3 kcal/mol)

{"isomer": "CN(C)[C@@H]1C[C@H]2[C@@H](CSC[C@@H]2OC[C@H]2CC[C@H](C)CC2)C[C@H]1O", "enthalpy_above_the_lowest_of_these_kcal_per_mol": 0.0}
{"isomer": "CN(C)[C@@H]1C[C@@H]2[C@H](CSC[C@@H]2OC[C@H]2CC[C@H](C)CC2)C[C@H]1O", "enthalpy_above_the_lowest_of_these_kcal_per_mol": 4.4}
{"isomer": "CN(C)[C@@H]1C[C@@H]2[C@H](CSC[C@@H]2OC[C@H]2CC[C@H](C)CC2)C[C@@H]1O", "enthalpy_above_the_lowest_of_these_kcal_per_mol": 5.1}
{"isomer": "CN(C)[C@@H]1C[C@@H]2[C@@H](CSC[C@@H]2OC[C@H]2CC[C@@H](C)CC2)C[C@H]1O", "enthalpy_above_the_lowest_of_these_kcal_per_mol": 7.7}